## Calculated bond dissociation enthalpies (gas phase, 298.15 K, some bonds left out, ±2 kJ/mol)

### COC(C)(OC)C(=O)O

| bond | radicals formed | bond dissociation enthalpy (kJ/mol) |
| --- | --- | --- |
| C-O | methoxy radical, C[O] + CO[C](C)C(=O)O | 328 |
| C-C | CO[C](OC)C(=O)O + methyl radical, [CH3] | 339 |
| C-O | methyl radical, [CH3] + COC(C)([O])C(=O)O | 353 |
| C-C | CO[C](C)OC + O=[C]O | 360 |
| C-H | [CH2]OC(C)(OC)C(=O)O + hydrogen atom, [H] | 408 |
| C-H | [CH2]C(OC)(OC)C(=O)O + hydrogen atom, [H] | 433 |
| C-O | COC(C)([C]=O)OC + hydroxyl radical, [OH] | 456 |
| O-H | COC(C)(OC)C([O])=O + hydrogen atom, [H] | 463 |

### COC(C)(OC)C(C)=O

| bond | radicals formed | bond dissociation enthalpy (kJ/mol) |
| --- | --- | --- |
| C-O | methoxy radical, C[O] + CO[C](C)C(C)=O | 314 |
| C-C | CO[C](OC)C(C)=O + methyl radical, [CH3] | 315 |
| C-C | CO[C](C)OC + acetyl radical, C[C]=O | 325 |
| C-C | COC(C)([C]=O)OC + methyl radical, [CH3] | 356 |
| C-H | [CH2]C(=O)C(C)(OC)OC + hydrogen atom, [H] | 400 |
| C-H | [CH2]OC(C)(OC)C(C)=O + hydrogen atom, [H] | 404 |
| C-H | [CH2]C(OC)(OC)C(C)=O + hydrogen atom, [H] | 428 |

### COC(C)(OC)C(C)C

| bond | radicals formed | bond dissociation enthalpy (kJ/mol) |
| --- | --- | --- |
| C-O | methyl radical, [CH3] + COC(C)([O])C(C)C | 346 |
| C-C | CO[C](C)OC + isopropyl radical, C[CH]C | 355 |
| C-C | CO[C](OC)C(C)C + methyl radical, [CH3] | 366 |
| C-C | C[CH]C(C)(OC)OC + methyl radical, [CH3] | 368 |
| C-O | methoxy radical, C[O] + CO[C](C)C(C)C | 376 |
| C-H | [CH2]OC(C)(OC)C(C)C + hydrogen atom, [H] | 401 |
| C-H | COC(C)(OC)[C](C)C + hydrogen atom, [H] | 404 |
| C-H | [CH2]C(C)C(C)(OC)OC + hydrogen atom, [H] | 422 |
| C-H | [CH2]C(OC)(OC)C(C)C + hydrogen atom, [H] | 429 |

### COC(C)(OC)C1CC1

| bond | radicals formed | bond dissociation enthalpy (kJ/mol) |
| --- | --- | --- |
| C-O | methyl radical, [CH3] + COC(C)([O])C1CC1 | 352 |
| C-C | CO[C](OC)C1CC1 + methyl radical, [CH3] | 369 |
| C-O | methoxy radical, C[O] + CO[C](C)C1CC1 | 373 |
| C-H | [CH2]OC(C)(OC)C1CC1 + hydrogen atom, [H] | 402 |
| C-C | CO[C](C)OC + [CH]1CC1 | 406 |
| C-H | [CH2]C(OC)(OC)C1CC1 + hydrogen atom, [H] | 431 |
| C-H | COC(C)(OC)[C]1CC1 + hydrogen atom, [H] | 454 |
| C-H | COC(C)(OC)C1[CH]C1 + hydrogen atom, [H] | 455 |

### COC(C)(OC)N(C)C

| bond | radicals formed | bond dissociation enthalpy (kJ/mol) |
| --- | --- | --- |
| C-N | C[N]C(C)(OC)OC + methyl radical, [CH3] | 333 |
| C-N | CO[C](C)OC + C[N]C | 338 |
| C-O | methyl radical, [CH3] + COC(C)([O])N(C)C | 339 |
| C-C | CO[C](OC)N(C)C + methyl radical, [CH3] | 358 |
| C-O | methoxy radical, C[O] + CO[C](C)N(C)C | 371 |
| C-H | [CH2]N(C)C(C)(OC)OC + hydrogen atom, [H] | 385 |
| C-H | [CH2]OC(C)(OC)N(C)C + hydrogen atom, [H] | 406 |
| C-H | [CH2]C(OC)(OC)N(C)C + hydrogen atom, [H] | 429 |

### COC(C)(OC)P(C)C

| bond | radicals formed | bond dissociation enthalpy (kJ/mol) |
| --- | --- | --- |
| C-P | CO[C](C)OC + C[P]C | 271 |
| C-P | COC(C)(OC)[P]C + methyl radical, [CH3] | 309 |
| C-C | CO[C](OC)P(C)C + methyl radical, [CH3] | 346 |
| C-O | methoxy radical, C[O] + CO[C](C)P(C)C | 349 |
| C-H | [CH2]OC(C)(OC)P(C)C + hydrogen atom, [H] | 402 |
| C-H | [CH2]P(C)C(C)(OC)OC + hydrogen atom, [H] | 404 |
| C-H | [CH2]C(OC)(OC)P(C)C + hydrogen atom, [H] | 420 |

### COC(C)(OC)S(C)=O

| bond | radicals formed | bond dissociation enthalpy (kJ/mol) |
| --- | --- | --- |
| C-S | CO[C](C)OC + C[S]=O | 204 |
| C-S | COC(C)(OC)[S]=O + methyl radical, [CH3] | 226 |
| C-C | CO[C](OC)S(C)=O + methyl radical, [CH3] | 364 |
| C-O | methoxy radical, C[O] + CO[C](C)S(C)=O | 365 |
| C-H | [CH2]OC(C)(OC)S(C)=O + hydrogen atom, [H] | 406 |
| C-H | [CH2]S(=O)C(C)(OC)OC + hydrogen atom, [H] | 417 |
| C-H | [CH2]C(OC)(OC)S(C)=O + hydrogen atom, [H] | 426 |

### COC(C)(OC)SC

| bond | radicals formed | bond dissociation enthalpy (kJ/mol) |
| --- | --- | --- |
| C-S | CO[C](C)OC + C[S] | 291 |
| C-S | COC(C)([S])OC + methyl radical, [CH3] | 317 |
| C-O | methoxy radical, C[O] + CO[C](C)SC | 356 |
| C-C | CO[C](OC)SC + methyl radical, [CH3] | 358 |
| C-H | [CH2]SC(C)(OC)OC + hydrogen atom, [H] | 391 |
| C-H | [CH2]OC(C)(OC)SC + hydrogen atom, [H] | 405 |
| C-H | [CH2]C(OC)(OC)SC + hydrogen atom, [H] | 433 |